# Tautomeric equilibria, computed (gas phase, 298.15 K, machine-learned potential, ±3 kJ/mol)

tautomer A: tautomer B; ΔH (A to B) (kJ/mol); ΔG (A to B) (kJ/mol)
- C#Cc1cccc(NC(O)=CNC(=C)O)c1: C#Cc1cccc(NC(=O)CNC(C)=O)c1; -199.6; -201.3
- C#Cc1cccc(NC(=O)CNC(=C)O)c1: C#Cc1cccc(NC(=O)CNC(C)=O)c1; -113.0; -114.5
- C#Cc1cccc(N=C(O)CNC(=C)O)c1: C#Cc1cccc(NC(=O)CNC(C)=O)c1; -162.1; -165.1
- C#Cc1cccc(NC(O)=CNC(C)=O)c1: C#Cc1cccc(NC(=O)CNC(C)=O)c1; -87.7; -89.0